## Conformers, calculated (isolated molecules, atoms numbered as in the SMILES, hydrogens last, from a machine-learned potential, ±0.1 kcal/mol)

### O=C(O)C/C=N/O

{"conformer": "1", "shape": "O1-C2-O3-H8 0°; O1-C2-C4-C5 -6°; C2-C4-C5-N6 -127°; C5-N6-O7-H12 -179°", "energy_above_the_lowest_kcal_per_mol": 0.00}
{"conformer": "2", "shape": "O1-C2-O3-H8 0°; O1-C2-C4-C5 -139°; C2-C4-C5-N6 121°; C5-N6-O7-H12 180°", "energy_above_the_lowest_kcal_per_mol": 0.71}
{"conformer": "3", "shape": "O1-C2-O3-H8 -180°; O1-C2-C4-C5 179°; C2-C4-C5-N6 1°; C5-N6-O7-H12 -180°; hydrogen bond O3-H···N6 1.79 Å", "energy_above_the_lowest_kcal_per_mol": 1.97}

### OCC/C=N/O

{"conformer": "1", "shape": "H7-O1-C2-C3 -65°; O1-C2-C3-C4 64°; C2-C3-C4-N5 -7°; C4-N5-O6-H13 179°; hydrogen bond O1-H···N5 2.17 Å", "energy_above_the_lowest_kcal_per_mol": 0.00}
{"conformer": "2", "shape": "H7-O1-C2-C3 43°; O1-C2-C3-C4 -68°; C2-C3-C4-N5 91°; C4-N5-O6-H13 -177°", "energy_above_the_lowest_kcal_per_mol": 1.50}
{"conformer": "3", "shape": "H7-O1-C2-C3 175°; O1-C2-C3-C4 -63°; C2-C3-C4-N5 -118°; C4-N5-O6-H13 180°", "energy_above_the_lowest_kcal_per_mol": 1.88}
{"conformer": "4", "shape": "H7-O1-C2-C3 -67°; O1-C2-C3-C4 -174°; C2-C3-C4-N5 -110°; C4-N5-O6-H13 179°", "energy_above_the_lowest_kcal_per_mol": 2.46}
{"conformer": "5", "shape": "H7-O1-C2-C3 -176°; O1-C2-C3-C4 -175°; C2-C3-C4-N5 -113°; C4-N5-O6-H13 180°", "energy_above_the_lowest_kcal_per_mol": 2.46}

### OCC/C=N\O

{"conformer": "1", "shape": "H7-O1-C2-C3 -23°; O1-C2-C3-C4 73°; C2-C3-C4-N5 -85°; C4-N5-O6-H13 -179°; hydrogen bond O1-H···O6 1.99 Å", "energy_above_the_lowest_kcal_per_mol": 0.00}
{"conformer": "2", "shape": "H7-O1-C2-C3 -12°; O1-C2-C3-C4 -59°; C2-C3-C4-N5 88°; C4-N5-O6-H13 180°; hydrogen bond O1-H···O6 2.03 Å", "energy_above_the_lowest_kcal_per_mol": 0.04}
{"conformer": "3", "shape": "H7-O1-C2-C3 -175°; O1-C2-C3-C4 64°; C2-C3-C4-N5 85°; C4-N5-O6-H13 178°", "energy_above_the_lowest_kcal_per_mol": 0.55}
{"conformer": "4", "shape": "H7-O1-C2-C3 68°; O1-C2-C3-C4 179°; C2-C3-C4-N5 82°; C4-N5-O6-H13 178°", "energy_above_the_lowest_kcal_per_mol": 0.75}
{"conformer": "5", "shape": "H7-O1-C2-C3 72°; O1-C2-C3-C4 61°; C2-C3-C4-N5 110°; C4-N5-O6-H13 179°", "energy_above_the_lowest_kcal_per_mol": 1.36}

### O/N=C/C1CC1

{"conformer": "1", "shape": "H7-O1-N2-C3 -180°; N2-C3-C4-C5 146°", "energy_above_the_lowest_kcal_per_mol": 0.00}
{"conformer": "2", "shape": "H7-O1-N2-C3 -178°; N2-C3-C4-C5 1°", "energy_above_the_lowest_kcal_per_mol": 0.80}

### O/N=C\C1CC1

{"conformer": "1", "shape": "H7-O1-N2-C3 180°; N2-C3-C4-C5 146°", "energy_above_the_lowest_kcal_per_mol": 0.00}
{"conformer": "2", "shape": "H7-O1-N2-C3 180°; N2-C3-C4-C5 -37°", "energy_above_the_lowest_kcal_per_mol": 2.02}

### O/N=C\Cc1ccccc1

{"conformer": "1", "shape": "H11-O1-N2-C3 -180°; N2-C3-C4-C5 179°; C3-C4-C5-C6 -82°", "energy_above_the_lowest_kcal_per_mol": 0.00}
{"conformer": "2", "shape": "H11-O1-N2-C3 178°; N2-C3-C4-C5 102°; C3-C4-C5-C6 118°", "energy_above_the_lowest_kcal_per_mol": 0.04}
{"conformer": "3", "shape": "H11-O1-N2-C3 179°; N2-C3-C4-C5 113°; C3-C4-C5-C6 -71°", "energy_above_the_lowest_kcal_per_mol": 0.15}